Computed reaction energies (gas phase, 298.15 K, from a machine-learned potential, ±2 kJ/mol):

reaction: type; reaction enthalpy (kJ/mol)
- CC(C)c1ccc(CN)nn1 + chlorine (ClCl) → CC(CCl)c1ccc(CN)nn1 + hydrogen chloride (Cl): chlorination of a saturated carbon; -123
- CC(C)c1ccc(CN)nn1 + chlorine (ClCl) → CC(C)(Cl)c1ccc(CN)nn1 + hydrogen chloride (Cl): chlorination of a saturated carbon; -131
- CC(C)c1ccc(CN)nn1 + nitric acid (O[N+](=O)[O-]) → CC(C)c1cc([N+](=O)[O-])c(CN)nn1 + water (O): nitration of the aromatic ring with nitric acid; -104
- CC(C)c1ccc(CN)nn1 + nitric acid (O[N+](=O)[O-]) → CC(C)c1nnc(CN)cc1[N+](=O)[O-] + water (O): nitration of the aromatic ring with nitric acid; -103
- CC(CN)CCO + methane (C) → 1-butanol (CCCCO) + ethylamine (CCN): exchange of groups with methane; 30
- CC(CN)CCO + chlorine (ClCl) → CC(CCO)C(N)Cl + hydrogen chloride (Cl): chlorination of a saturated carbon; -145
- CC(CN)CCO → CC(CN)CC=O + hydrogen ([H][H]): loss of hydrogen from the alcohol; 77
- CC(CN)CCO + chlorine (ClCl) → CC(Cl)(CN)CCO + hydrogen chloride (Cl): chlorination of a saturated carbon; -132
- CS(=O)CCC#N + chlorine (ClCl) → CS(=O)CC(Cl)C#N + hydrogen chloride (Cl): chlorination of a saturated carbon; -96
- CS(=O)CCC#N + methane (C) → CCC#N + dimethyl sulfoxide (CS(C)=O): exchange of groups with methane; 6
- CS(=O)CCC#N + water (O) → CS(=O)CCC(N)=O: addition of water to the C≡N bond; -85
- CS(=O)CCC#N + chlorine (ClCl) → CS(=O)C(Cl)CC#N + hydrogen chloride (Cl): chlorination of a saturated carbon; -112